Computed bond lengths and angles (gas phase, atoms numbered as in the SMILES, hydrogens last):

CNc1c([C@@H](O)[C@@H]2CC[C@H]3NC[C@@H]3C2)ccc2ccc(CN)cc12:

bond: length (Å)
C1-N2: 1.471
N2-C3: 1.439
C3:C4: 1.379
C4-C5: 1.519
C5-O6: 1.410
C5-C7: 1.543
C7-C8: 1.543
C8-C9: 1.543
C9-C10: 1.504
C10-N11: 1.484
N11-C12: 1.500
C12-C13: 1.539
C13-C14: 1.506
C4:C15: 1.419
C15:C16: 1.366
C16:C17: 1.415
C17:C18: 1.415
C18:C19: 1.369
C19:C20: 1.414
C20-C21: 1.509
C21-N22: 1.459
C20:C23: 1.374
C23:C24: 1.418
C24:C3: 1.432
C14-C7: 1.544
C24:C17: 1.417
C13-C10: 1.517

angle: value (degrees)
C1-N2-C3: 112.5
N2-C3-C4: 120.0
N2-C3-C24: 119.5
C4-C3-C24: 120.5
C3-C4-C5: 125.3
C3-C4-C15: 118.8
C5-C4-C15: 115.8
C4-C5-O6: 114.7
C4-C5-C7: 110.6
O6-C5-C7: 111.4
C5-C7-C8: 111.2
C5-C7-C14: 109.6
C8-C7-C14: 114.1
C7-C8-C9: 115.2

CNc1c([C@@H](O)[C@@H]2CC[C@H]3NC[C@H]3C2)ccc2ccc(CN)cc12:

bond: length (Å)
C1-N2: 1.461
N2-C3: 1.410
C3:C4: 1.388
C4-C5: 1.513
C5-O6: 1.433
C5-C7: 1.530
C7-C8: 1.545
C8-C9: 1.524
C9-C10: 1.521
C10-N11: 1.484
N11-C12: 1.483
C12-C13: 1.544
C13-C14: 1.516
C4:C15: 1.415
C15:C16: 1.369
C16:C17: 1.414
C17:C18: 1.417
C18:C19: 1.369
C19:C20: 1.416
C20-C21: 1.509
C21-N22: 1.459
C20:C23: 1.373
C23:C24: 1.418
C24:C3: 1.432
C14-C7: 1.537
C24:C17: 1.418
C13-C10: 1.548

angle: value (degrees)
C1-N2-C3: 116.2
N2-C3-C4: 122.1
N2-C3-C24: 118.3
C4-C3-C24: 119.5
C3-C4-C5: 122.6
C3-C4-C15: 119.6
C5-C4-C15: 117.8
C4-C5-O6: 112.0
C4-C5-C7: 114.4
O6-C5-C7: 106.8
C5-C7-C8: 110.5
C5-C7-C14: 109.9
C8-C7-C14: 112.8
C7-C8-C9: 113.0

CNc1c([C@@H](O)[C@H]2CC[C@@H]3NC[C@@H]3C2)ccc2ccc(CN)cc12:

bond: length (Å)
C1-N2: 1.470
N2-C3: 1.440
C3:C4: 1.380
C4-C5: 1.519
C5-O6: 1.410
C5-C7: 1.541
C7-C8: 1.526
C8-C9: 1.524
C9-C10: 1.529
C10-N11: 1.487
N11-C12: 1.485
C12-C13: 1.540
C13-C14: 1.518
C4:C15: 1.419
C15:C16: 1.366
C16:C17: 1.414
C17:C18: 1.417
C18:C19: 1.368
C19:C20: 1.416
C20-C21: 1.505
C21-N22: 1.462
C20:C23: 1.373
C23:C24: 1.420
C24:C3: 1.431
C14-C7: 1.527
C24:C17: 1.417
C13-C10: 1.546

angle: value (degrees)
C1-N2-C3: 112.7
N2-C3-C4: 120.0
N2-C3-C24: 119.5
C4-C3-C24: 120.5
C3-C4-C5: 125.2
C3-C4-C15: 118.8
C5-C4-C15: 115.8
C4-C5-O6: 114.8
C4-C5-C7: 110.2
O6-C5-C7: 111.5
C5-C7-C8: 110.6
C5-C7-C14: 112.1
C8-C7-C14: 110.0
C7-C8-C9: 110.1

C=C(C)[C@@H]1C[C@H]1P(C)C:

bond: length (Å)
C1=C2: 1.335
C2-C3: 1.501
C2-C4: 1.486
C4-C5: 1.492
C5-C6: 1.512
C6-P7: 1.811
P7-C8: 1.837
P7-C9: 1.837
C6-C4: 1.518

angle: value (degrees)
C1-C2-C3: 122.2
C1-C2-C4: 123.1
C3-C2-C4: 114.7
C2-C4-C5: 122.7
C2-C4-C6: 118.5
C5-C4-C6: 60.3
C4-C5-C6: 60.7
C5-C6-P7: 119.2
C5-C6-C4: 59.0
P7-C6-C4: 118.4
C6-P7-C8: 99.3
C6-P7-C9: 99.7
C8-P7-C9: 99.1

COC(S[C@@]1(Cl)[C@@H](CO)C[C@@H]1Cl)(C(F)(F)F)C(F)(F)F:

bond: length (Å)
C1-O2: 1.436
O2-C3: 1.376
C3-S4: 1.842
S4-C5: 1.803
C5-Cl6: 1.777
C5-C7: 1.570
C7-C8: 1.522
C8-O9: 1.415
C7-C10: 1.544
C10-C11: 1.531
C11-Cl12: 1.763
C3-C13: 1.551
C13-F14: 1.331
C13-F15: 1.333
C13-F16: 1.329
C3-C17: 1.552
C17-F18: 1.335
C17-F19: 1.326
C17-F20: 1.329
C11-C5: 1.560

angle: value (degrees)
C1-O2-C3: 120.6
O2-C3-S4: 107.7
O2-C3-C13: 109.6
O2-C3-C17: 114.2
S4-C3-C13: 106.6
S4-C3-C17: 106.8
C13-C3-C17: 111.5
C3-S4-C5: 104.4
S4-C5-Cl6: 112.3
S4-C5-C7: 110.5
S4-C5-C11: 121.5
Cl6-C5-C7: 109.9
Cl6-C5-C11: 112.4
C7-C5-C11: 87.4

COC(S[C@@]1(Cl)[C@@H](CO)C[C@H]1Cl)(C(F)(F)F)C(F)(F)F:

bond: length (Å)
C1-O2: 1.437
O2-C3: 1.383
C3-S4: 1.846
S4-C5: 1.805
C5-Cl6: 1.791
C5-C7: 1.561
C7-C8: 1.519
C8-O9: 1.412
C7-C10: 1.548
C10-C11: 1.539
C11-Cl12: 1.775
C3-C13: 1.557
C13-F14: 1.327
C13-F15: 1.325
C13-F16: 1.337
C3-C17: 1.556
C17-F18: 1.334
C17-F19: 1.328
C17-F20: 1.330
C11-C5: 1.564

angle: value (degrees)
C1-O2-C3: 120.2
O2-C3-S4: 108.7
O2-C3-C13: 114.3
O2-C3-C17: 109.6
S4-C3-C13: 107.7
S4-C3-C17: 106.0
C13-C3-C17: 110.1
C3-S4-C5: 103.9
S4-C5-Cl6: 113.1
S4-C5-C7: 123.0
S4-C5-C11: 111.9
Cl6-C5-C7: 109.5
Cl6-C5-C11: 106.5
C7-C5-C11: 89.5